# Computed vibrations (gas phase, harmonic)

## C[C@@H]1C[C@](C)(Oc2cccc3ccccc23)C[C@H]1S(N)(=O)=O, C17H21NO3S

Vibrational wavenumbers, cm⁻¹: 18, 32, 46, 60, 97, 121, 134, 147, 162, 177, 186, 197, 207, 253, 258, 279, 287, 310, 356, 363, 382, 409, 412, 429, 435, 474, 476, 511, 522, 533, 572, 579, 584, 619, 638, 653, 658, 742, 744, 785, 787, 797, 804, 808, 857, 874, 880, 891, 897, 917, 935, 942, 958, 973, 982, 994, 1000, 1039, 1041, 1059, 1078, 1087, 1092, 1114, 1122, 1162, 1164, 1174, 1183, 1191, 1198, 1213, 1232, 1242, 1260, 1271, 1275, 1295, 1306, 1334, 1339, 1365, 1375, 1384, 1403, 1414, 1417, 1420, 1434, 1473, 1479, 1494, 1495, 1499, 1504, 1507, 1511, 1549, 1593, 1626, 1640, 1674, 3034, 3050, 3056, 3064, 3069, 3086, 3113, 3120, 3123, 3129, 3132, 3149, 3176, 3181, 3188, 3198, 3202, 3216, 3245, 3534, 3646
Zero-point energy: 936.6 kJ/mol
Entropy at 298.15 K (vibrations below 60 cm^-1 counted as 60): 605.4 J/(mol K)
Rotational constants (GHz): 0.495, 0.162, 0.141

## C[C@@H]1C[C@@](C)(S(N)(=O)=O)C[C@@H](/C(=C/C(F)F)CCO)CO1, C13H23F2NO4S

Vibrational wavenumbers, cm⁻¹: 20, 39, 52, 55, 63, 74, 91, 109, 118, 135, 165, 177, 192, 222, 228, 239, 241, 264, 274, 311, 319, 321, 324, 339, 367, 380, 398, 416, 429, 453, 461, 487, 501, 515, 526, 543, 571, 584, 637, 664, 675, 739, 788, 845, 855, 871, 890, 891, 900, 915, 928, 959, 982, 1012, 1035, 1054, 1067, 1075, 1085, 1090, 1094, 1111, 1123, 1141, 1145, 1160, 1164, 1181, 1190, 1206, 1219, 1232, 1261, 1282, 1300, 1315, 1328, 1336, 1344, 1360, 1365, 1370, 1391, 1392, 1398, 1401, 1411, 1412, 1416, 1418, 1427, 1448, 1478, 1493, 1497, 1500, 1503, 1505, 1510, 1513, 1521, 1594, 1725, 2994, 3004, 3015, 3040, 3044, 3047, 3049, 3049, 3053, 3088, 3093, 3097, 3105, 3112, 3125, 3129, 3135, 3142, 3153, 3178, 3532, 3642, 3823
Zero-point energy: 967.7 kJ/mol
Entropy at 298.15 K (vibrations below 60 cm^-1 counted as 60): 655.1 J/(mol K)
Rotational constants (GHz): 0.369, 0.168, 0.149

## C[C@@H]1C[C@@](C)(S(N)(=O)=O)C[C@@H](/C(=C\C(F)F)CCO)CO1, C13H23F2NO4S

Vibrational wavenumbers, cm⁻¹: 7, 31, 46, 54, 68, 75, 86, 104, 117, 135, 142, 180, 210, 215, 231, 242, 254, 256, 274, 284, 295, 318, 332, 339, 342, 354, 390, 413, 419, 438, 479, 497, 507, 512, 524, 548, 565, 592, 616, 646, 666, 705, 806, 853, 865, 868, 895, 899, 907, 928, 936, 955, 976, 1012, 1034, 1061, 1074, 1080, 1084, 1091, 1097, 1113, 1126, 1141, 1147, 1156, 1168, 1183, 1186, 1202, 1214, 1234, 1241, 1278, 1281, 1312, 1318, 1340, 1349, 1355, 1374, 1377, 1383, 1385, 1392, 1406, 1409, 1415, 1421, 1424, 1427, 1440, 1482, 1484, 1489, 1495, 1498, 1499, 1508, 1516, 1520, 1594, 1722, 2988, 3006, 3033, 3035, 3039, 3042, 3044, 3046, 3052, 3089, 3093, 3098, 3102, 3109, 3120, 3123, 3136, 3139, 3153, 3165, 3535, 3646, 3804
Zero-point energy: 966.1 kJ/mol
Entropy at 298.15 K (vibrations below 60 cm^-1 counted as 60): 656.9 J/(mol K)
Rotational constants (GHz): 0.340, 0.192, 0.183

## C[C@@H]1C[C@@](C)(S)C[C@H]1C(=O)O[C@@H]1CCSCN1, C12H21NO2S2

Vibrational wavenumbers, cm⁻¹: 23, 36, 43, 82, 98, 114, 121, 188, 211, 223, 233, 248, 256, 262, 269, 288, 320, 346, 371, 380, 387, 406, 457, 467, 524, 548, 590, 623, 653, 684, 707, 715, 763, 790, 846, 858, 878, 885, 892, 900, 902, 938, 943, 965, 989, 1006, 1021, 1038, 1040, 1063, 1082, 1102, 1137, 1148, 1178, 1182, 1192, 1199, 1212, 1238, 1257, 1264, 1270, 1277, 1299, 1307, 1324, 1328, 1353, 1367, 1380, 1391, 1392, 1412, 1415, 1423, 1469, 1476, 1484, 1491, 1494, 1496, 1502, 1504, 1509, 1511, 1767, 2699, 3009, 3019, 3025, 3026, 3033, 3046, 3052, 3056, 3073, 3088, 3102, 3103, 3109, 3111, 3117, 3118, 3119, 3120, 3123, 3542
Zero-point energy: 850.0 kJ/mol
Entropy at 298.15 K (vibrations below 60 cm^-1 counted as 60): 561.4 J/(mol K)
Rotational constants (GHz): 0.673, 0.239, 0.231

## C[C@@H]1C[C@@H](C)[C@@H](C(F)(F)F)CCC[C@H]1C(C)(C)C, C15H27F3

Vibrational wavenumbers, cm⁻¹: 36, 54, 73, 91, 127, 161, 184, 196, 208, 214, 235, 252, 257, 274, 287, 300, 306, 317, 333, 340, 370, 386, 401, 408, 427, 456, 465, 482, 492, 510, 524, 557, 570, 632, 695, 748, 767, 793, 830, 877, 886, 908, 927, 944, 945, 952, 960, 964, 1001, 1012, 1019, 1033, 1042, 1050, 1076, 1092, 1108, 1115, 1152, 1154, 1163, 1188, 1194, 1207, 1232, 1252, 1261, 1266, 1282, 1286, 1299, 1305, 1323, 1337, 1347, 1353, 1372, 1382, 1383, 1388, 1396, 1401, 1405, 1408, 1418, 1423, 1433, 1437, 1482, 1491, 1493, 1497, 1499, 1503, 1503, 1512, 1514, 1515, 1520, 1530, 1532, 1534, 2982, 3016, 3027, 3027, 3030, 3034, 3034, 3038, 3042, 3044, 3045, 3047, 3048, 3072, 3095, 3097, 3098, 3100, 3102, 3107, 3117, 3119, 3120, 3121, 3126, 3135, 3179
Zero-point energy: 1060.1 kJ/mol
Entropy at 298.15 K (vibrations below 60 cm^-1 counted as 60): 569.6 J/(mol K)
Rotational constants (GHz): 0.833, 0.224, 0.200

## C[C@@H]1C[C@H](C)Nc2[nH]nnc2[C@@]1(C)S, C9H16N4S

Vibrational wavenumbers, cm⁻¹: 68, 108, 123, 152, 189, 194, 235, 247, 251, 266, 287, 291, 309, 357, 370, 383, 397, 430, 442, 498, 514, 546, 630, 666, 699, 740, 789, 791, 809, 865, 896, 914, 961, 986, 1006, 1031, 1045, 1053, 1072, 1099, 1123, 1138, 1164, 1195, 1216, 1240, 1260, 1286, 1328, 1336, 1359, 1367, 1372, 1401, 1411, 1412, 1419, 1422, 1467, 1484, 1487, 1499, 1503, 1506, 1508, 1520, 1565, 1654, 2702, 3019, 3024, 3030, 3034, 3048, 3052, 3072, 3108, 3119, 3129, 3130, 3142, 3144, 3557, 3666
Zero-point energy: 665.9 kJ/mol
Entropy at 298.15 K (vibrations below 60 cm^-1 counted as 60): 476.7 J/(mol K)
Rotational constants (GHz): 0.729, 0.658, 0.485